**Computed proton affinities (gas phase, 298.15 K, ±0.4 kcal/mol)**

**NC(=S)C[N+](=O)[O-]**

ion formed: atom | proton affinity (kcal/mol)
- NC(=[SH+])C[N+](=O)[O-]: S | 198.6

**NC(=S)C[SiH3]**

- NC(=[SH+])C[SiH3]: S | 213.6

**NC(=S)Cc1ccco1**

- NC(=[SH+])Cc1ccco1: S | 214.0